Bond lengths and angles (calculated, isolated molecules, atoms numbered as in the SMILES, hydrogens last)

**O=S(=O)(Nc1nccnn1)[C@@H]1C[C@@H]2CS[C@@H]21**

bond     length (Å)
O1=S2    1.424
S2=O3    1.426
S2-N4    1.666
N4-C5    1.376
C5:N6    1.340
N6:C7    1.320
C7:C8    1.395
C8:N9    1.326
N9:N10   1.327
S2-C11   1.778
C11-C12  1.547
C12-C13  1.551
C13-C14  1.528
C14-S15  1.840
S15-C16  1.829
N10:C5   1.334
C16-C11  1.533
C16-C13  1.558

angle      value (degrees)
O1-S2-O3   120.7
O1-S2-N4   109.7
O1-S2-C11  108.2
O3-S2-N4   103.0
O3-S2-C11  110.5
N4-S2-C11  103.4
S2-N4-C5   124.9
N4-C5-N6   116.3
N4-C5-N10  116.5
N6-C5-N10  127.2
C5-N6-C7   113.9
N6-C7-C8   121.1
C7-C8-N9   121.3
C8-N9-N10  118.6

**O=S(=O)(Nc1nccnn1)C1CCCCCC1**

bond     length (Å)
O1=S2    1.425
S2=O3    1.429
S2-N4    1.675
N4-C5    1.382
C5:N6    1.340
N6:C7    1.320
C7:C8    1.395
C8:N9    1.326
N9:N10   1.328
S2-C11   1.776
C11-C12  1.528
C12-C13  1.529
C13-C14  1.525
C14-C15  1.528
C15-C16  1.530
C16-C17  1.530
N10:C5   1.333
C17-C11  1.535

angle      value (degrees)
O1-S2-O3   120.7
O1-S2-N4   109.3
O1-S2-C11  108.7
O3-S2-N4   102.7
O3-S2-C11  110.3
N4-S2-C11  103.7
S2-N4-C5   124.0
N4-C5-N6   115.9
N4-C5-N10  117.0
N6-C5-N10  127.1
C5-N6-C7   114.1
N6-C7-C8   121.0
C7-C8-N9   121.3
C8-N9-N10  118.6

**O=S(=O)(Nc1ncco1)c1ccccc1F**

bond     length (Å)
O1=S2    1.418
S2=O3    1.420
S2-N4    1.659
N4-C5    1.386
C5:N6    1.290
N6:C7    1.395
C7:C8    1.346
C8:O9    1.378
S2-C10   1.761
C10:C11  1.392
C11:C12  1.389
C12:C13  1.391
C13:C14  1.391
C14:C15  1.381
C15-F16  1.337
O9:C5    1.340
C15:C10  1.390

angle      value (degrees)
O1-S2-O3   122.2
O1-S2-N4   108.2
O1-S2-C10  107.0
O3-S2-N4   104.1
O3-S2-C10  109.7
N4-S2-C10  104.2
S2-N4-C5   122.2
N4-C5-N6   125.7
N4-C5-O9   118.1
N6-C5-O9   116.1
C5-N6-C7   103.1
N6-C7-C8   109.4
C7-C8-O9   107.9
C8-O9-C5   103.5

**O=S(=O)(Nc1nccs1)c1ccco1**

bond     length (Å)
O1=S2    1.422
S2=O3    1.418
S2-N4    1.645
N4-C5    1.397
C5:N6    1.298
N6:C7    1.376
C7:C8    1.358
C8:S9    1.719
S2-C10   1.737
C10:C11  1.358
C11:C12  1.428
C12:C13  1.357
C13:O14  1.357
S9:C5    1.728
O14:C10  1.357

angle      value (degrees)
O1-S2-O3   123.4
O1-S2-N4   106.9
O1-S2-C10  105.3
O3-S2-N4   105.0
O3-S2-C10  109.6
N4-S2-C10  105.3
S2-N4-C5   122.4
N4-C5-N6   120.8
N4-C5-S9   123.1
N6-C5-S9   116.0
C5-N6-C7   109.7
N6-C7-C8   115.7
C7-C8-S9   110.3
C8-S9-C5   88.3

**O=S(=O)(Nc1nccs1)c1cccs1**

bond     length (Å)
O1=S2    1.421
S2=O3    1.422
S2-N4    1.651
N4-C5    1.396
C5:N6    1.298
N6:C7    1.376
C7:C8    1.358
C8:S9    1.720
S2-C10   1.737
C10:C11  1.370
C11:C12  1.417
C12:C13  1.369
C13:S14  1.707
S9:C5    1.728
S14:C10  1.715

angle      value (degrees)
O1-S2-O3   123.4
O1-S2-N4   104.6
O1-S2-C10  108.5
O3-S2-N4   106.2
O3-S2-C10  107.0
N4-S2-C10  106.0
S2-N4-C5   122.2
N4-C5-N6   120.9
N4-C5-S9   123.0
N6-C5-S9   116.0
C5-N6-C7   109.7
N6-C7-C8   115.7
C7-C8-S9   110.2
C8-S9-C5   88.4

**O=S(=O)(Nc1ncn[nH]1)[C@@H]1CCC[C@@H](B(O)O)S1**

bond     length (Å)
O1=S2    1.430
S2=O3    1.423
S2-N4    1.650
N4-C5    1.393
C5:N6    1.314
N6:C7    1.365
C7:N8    1.316
N8:N9    1.358
S2-C10   1.797
C10-C11  1.530
C11-C12  1.526
C12-C13  1.525
C13-C14  1.525
C14-B15  1.586
B15-O16  1.357
B15-O17  1.363
C14-S18  1.818
N9:C5    1.340
S18-C10  1.801

angle      value (degrees)
O1-S2-O3   121.3
O1-S2-N4   106.0
O1-S2-C10  107.3
O3-S2-N4   105.9
O3-S2-C10  110.3
N4-S2-C10  104.6
S2-N4-C5   120.6
N4-C5-N6   124.5
N4-C5-N9   124.3
N6-C5-N9   111.1
C5-N6-C7   101.9
N6-C7-N8   115.5
C7-N8-N9   102.0
N8-N9-C5   109.5